Enthalpies of isomers of C2H3Cl2N (calculated, gas phase, 298.15 K, ±0.15 kcal/mol)

isomer               relative enthalpy (kcal/mol)
Cl[C@@H]1N[C@@H]1Cl  1.4
Cl[C@@H]1N[C@H]1Cl   0.0